Enthalpies of homolysis of COc1ccc(C=CCCl)cc1, calculated (gas phase, 298.15 K, from a machine-learned potential, ±0.5 kcal/mol):

| bond | radicals formed | enthalpy of homolysis (kcal/mol) |
| --- | --- | --- |
| C-O | methyl radical ([CH3]) + [O]c1ccc(C=CCCl)cc1 | 62.2 |
| C-O | methoxy radical (C[O]) + ClCC=Cc1cc[c]cc1 | 102.4 |
| C-C | COc1cc[c]cc1 + [CH]=CCCl | 118.5 |
| C-C | [CH]=Cc1ccc(OC)cc1 + [CH2]Cl | 99.6 |
| C-Cl | [CH2]C=Cc1ccc(OC)cc1 + chlorine atom ([Cl]) | 65.3 |
| C-H | [CH2]Oc1ccc(C=CCCl)cc1 + hydrogen atom ([H]) | 97.8 |
| C-H | COc1[c]cc(C=CCCl)cc1 + hydrogen atom ([H]) | 112.7 |
| C-H | COc1c[c]c(C=CCCl)cc1 + hydrogen atom ([H]) | 112.8 |
| C-H | COc1ccc([C]=CCCl)cc1 + hydrogen atom ([H]) | 104.4 |
| C-H | COc1ccc(C=[C]CCl)cc1 + hydrogen atom ([H]) | 108.5 |
| C-H | COc1ccc(C=C[CH]Cl)cc1 + hydrogen atom ([H]) | 80.0 |